# Computed tautomers (isolated molecules, 298.15 K, from a machine-learned potential, ±1.2 kJ/mol)

| tautomer A | tautomer B | ΔH (A to B) (kJ/mol) | ΔG (A to B) (kJ/mol) | B at equilibrium (%) |
| --- | --- | --- | --- | --- |
| CNC(O)=CS | CNC(=O)CS | -77.6 | -82.8 | >99 |
| CNC(O)C=S | CNC(=O)CS | -125.1 | -130.0 | >99 |
| CN=C(O)CS | CNC(=O)CS | -59.6 | -61.5 | >99 |